Distorted molecules: computed positions (Å) and forces (kcal/mol/Å, ±0.2); atoms in the order of the SMILES, hydrogens last

O/N=C(\Cc1ccc(F)cc1)B(O)O

Energy above the relaxed shape: 114.2 kcal/mol

atom,x (Å),y (Å),z (Å),Fx (kcal/mol/Å),Fy (kcal/mol/Å),Fz (kcal/mol/Å)
O1,-2.110,2.117,0.279,-15.3,-23.7,32.5
N2,-1.852,1.085,1.457,-152.2,94.8,-66.1
C3,-0.705,0.761,1.463,124.9,-52.2,-2.0
C4,0.471,1.119,0.554,-27.4,222.4,179.6
C5,0.509,0.402,-0.560,67.6,-95.5,-85.6
C6,1.382,-0.612,-0.486,110.4,-183.7,-6.1
C7,1.645,-1.623,-1.558,-77.0,63.4,-53.6
C8,0.909,-1.345,-2.773,11.9,33.1,-13.9
F9,1.207,-1.999,-3.975,-9.1,2.9,42.3
C10,0.056,-0.179,-2.953,56.0,-43.7,13.7
C11,0.031,0.613,-1.792,-140.0,94.0,-99.3
B12,-0.634,-0.331,2.571,111.6,12.4,-13.4
O13,-1.690,-0.665,3.281,28.6,-44.2,36.4
O14,0.818,-0.737,2.751,-99.2,50.2,-41.0
H15,-3.085,2.237,0.325,22.6,-5.6,4.6
H16,1.398,1.216,1.325,-42.9,-18.7,-54.7
H17,0.228,2.322,0.291,15.2,-68.4,14.6
H18,2.047,-1.022,0.399,-42.2,44.0,-25.6
H19,2.209,-2.540,-1.688,11.9,8.1,26.2
H20,-0.296,0.050,-4.016,6.3,-2.0,48.2
H21,-0.763,1.545,-1.935,53.0,-48.1,14.7
H22,-2.495,-0.342,2.936,-27.5,18.1,-14.1
H23,0.671,-1.317,3.436,12.6,-57.5,62.7

Bond to hydrogen, length, relaxed length, force on H away from its neighbour:
O1–H15 0.983 0.961 -22.9
C4–H16 1.210 1.088 -69.2
C4–H17 1.255 1.088 -71.6
C6–H18 1.180 1.080 -58.2
C7–H19 1.084 1.079 -3.8
C10–H20 1.143 1.080 -47.2
C11–H21 1.233 1.081 -72.2
O13–H22 0.933 0.962 35.2
O14–H23 0.910 0.960 81.9

CO[P@](=O)(O)OCc1ccccc1

Energy above the relaxed shape: 9.0 kcal/mol

atom,x (Å),y (Å),z (Å),Fx (kcal/mol/Å),Fy (kcal/mol/Å),Fz (kcal/mol/Å)
C1,-0.173,2.602,-1.350,-0.6,0.3,-0.8
O2,-1.248,2.837,-0.428,0.2,0.3,-0.1
P3,-1.960,1.577,0.174,-0.5,-0.2,-0.2
O4,-2.509,0.614,-0.775,-0.4,0.1,-0.1
O5,-3.027,2.236,1.134,-0.6,0.1,-0.3
O6,-0.870,1.013,1.156,0.2,-0.9,0.3
C7,-0.832,-0.403,1.458,-1.2,-0.3,-4.8
C8,0.294,-1.055,0.715,25.5,5.2,48.2
C9,1.511,-1.293,1.347,3.4,1.9,10.4
C10,2.565,-1.875,0.650,0.5,0.0,0.5
C11,2.405,-2.217,-0.687,9.7,-4.6,-4.2
C12,1.190,-1.981,-1.325,53.0,-21.6,-10.0
C13,0.232,-1.422,-0.579,-140.1,29.3,-68.1
H14,0.648,2.100,-0.843,0.4,-0.2,0.1
H15,0.145,3.577,-1.702,0.1,-0.3,0.2
H16,-0.522,1.997,-2.184,0.2,0.2,0.5
H17,-3.902,2.208,0.738,0.7,0.0,0.3
H18,-0.683,-0.471,2.533,0.8,-0.4,-0.9
H19,-1.786,-0.853,1.192,0.0,-0.1,-0.3
H20,1.634,-1.024,2.388,1.3,-0.3,0.5
H21,3.506,-2.060,1.149,-0.5,0.1,-0.3
H22,3.223,-2.670,-1.230,1.0,-0.1,0.9
H23,1.064,-2.251,-2.364,-4.0,1.9,1.7
H24,-0.810,-1.207,-1.116,50.9,-10.5,26.4

Bond to hydrogen, length, relaxed length, force on H away from its neighbour:
C1–H14 1.088 1.088 0.4
C1–H15 1.084 1.084 -0.3
C1–H16 1.088 1.088 -0.6
O5–H17 0.961 0.961 -0.8
C7–H18 1.087 1.087 -0.8
C7–H19 1.088 1.088 0.1
C9–H20 1.082 1.082 0.6
C10–H21 1.081 1.081 -0.6
C11–H22 1.081 1.081 0.3
C12–H23 1.081 1.081 -1.6
C13–H24 1.192 1.082 -58.3

CC(=O)O[C@H](C[Si](C)(C)C)C(=O)O

Energy above the relaxed shape: 16.8 kcal/mol

atom,x (Å),y (Å),z (Å),Fx (kcal/mol/Å),Fy (kcal/mol/Å),Fz (kcal/mol/Å)
C1,-0.104,-1.456,3.576,-13.0,11.3,11.2
C2,-0.834,-0.351,2.832,25.9,-53.2,2.4
O3,-1.455,0.505,3.359,-19.9,33.6,6.6
O4,-0.708,-0.525,1.488,3.8,2.2,26.6
C5,-1.260,0.527,0.746,17.1,-2.6,-15.4
C6,-1.239,0.055,-0.668,-1.3,26.4,-65.4
Si7,0.419,-0.240,-1.619,-5.4,14.8,49.1
C8,1.466,-1.331,-0.543,32.1,-41.2,-92.8
C9,1.275,1.409,-1.876,61.4,-33.5,-1.4
C10,-0.010,-1.034,-3.189,4.3,31.3,-55.7
C11,-0.446,1.803,0.925,37.5,-38.8,36.4
O12,0.657,1.814,1.467,-39.5,12.2,-25.4
O13,-1.111,2.835,0.459,-4.2,11.3,-7.4
H14,-0.320,-1.423,4.654,-0.8,3.4,-12.3
H15,0.946,-1.343,3.432,19.3,5.5,-2.8
H16,-0.348,-2.423,3.189,-7.6,-11.2,-7.0
H17,-2.250,0.725,1.066,-23.1,5.8,10.1
H18,-1.720,0.854,-1.315,5.8,-15.2,16.1
H19,-1.861,-0.822,-0.844,-2.0,-2.5,10.0
H20,1.040,-2.309,-0.373,-9.3,-3.4,6.1
H21,1.789,-0.908,0.322,16.1,29.3,59.7
H22,2.424,-1.588,-1.154,-30.2,11.5,20.5
H23,0.672,2.098,-2.373,-25.5,29.6,-17.9
H24,2.192,1.241,-2.558,-29.8,4.5,22.2
H25,1.678,1.847,-0.946,-7.5,-5.5,-8.3
H26,0.881,-1.229,-3.826,-9.7,1.1,12.0
H27,-0.538,-1.944,-3.082,-13.4,-22.9,4.0
H28,-0.646,-0.340,-3.827,13.1,-17.6,18.2
H29,-0.552,3.598,0.596,5.7,13.7,0.8

Bond to hydrogen, length, relaxed length, force on H away from its neighbour:
C1–H14 1.100 1.083 -11.8
C1–H15 1.066 1.089 20.0
C1–H16 1.070 1.087 14.4
C5–H17 1.059 1.090 25.7
C6–H18 1.135 1.094 -22.3
C6–H19 1.089 1.093 1.5
C8–H20 1.080 1.089 7.7
C8–H21 1.016 1.090 68.2
C8–H22 1.165 1.092 -38.1
C9–H23 1.042 1.092 42.9
C9–H24 1.155 1.092 -37.4
C9–H25 1.104 1.090 -11.9
C10–H26 1.113 1.091 -14.8
C10–H27 1.058 1.091 26.8
C10–H28 1.137 1.091 -28.3
O13–H29 0.956 0.966 14.4

C#CC[C@H](OC(C)=O)c1cccs1

Energy above the relaxed shape: 33.9 kcal/mol

atom,x (Å),y (Å),z (Å),Fx (kcal/mol/Å),Fy (kcal/mol/Å),Fz (kcal/mol/Å)
C1,-0.067,-1.329,3.763,-76.0,7.9,223.0
C2,0.343,-1.325,2.703,74.7,-4.2,-199.4
C3,0.816,-1.354,1.296,12.2,-46.1,25.4
C4,0.444,-0.171,0.554,-34.1,101.7,-14.8
O5,-1.057,-0.151,0.441,30.0,18.0,14.0
C6,-1.604,1.107,0.366,-34.2,-45.2,-1.0
C7,-3.154,0.865,0.334,26.8,60.9,-71.4
O8,-0.997,2.135,0.310,-1.0,0.1,2.3
C9,0.946,-0.007,-0.838,-6.6,-93.2,-1.2
C10,1.519,0.977,-1.515,-14.0,53.6,72.5
C11,1.909,0.722,-2.761,44.1,7.9,-114.2
C12,1.661,-0.585,-3.140,22.4,46.4,-16.3
S13,0.959,-1.422,-1.929,-27.1,-19.5,51.9
H14,-0.380,-1.251,4.828,9.2,-5.3,-40.4
H15,1.904,-1.473,1.220,-3.7,2.9,8.0
H16,0.421,-2.241,0.798,-3.3,-1.2,1.7
H17,0.738,0.788,1.143,-11.6,-35.5,-22.6
H18,-3.455,0.320,1.173,-10.7,-20.1,25.7
H19,-3.379,0.300,-0.664,5.8,24.6,45.3
H20,-3.594,1.927,0.324,6.4,-41.7,-1.5
H21,1.585,1.890,-0.996,7.4,29.6,4.0
H22,2.390,1.491,-3.454,-17.5,-29.9,25.5
H23,1.929,-1.005,-4.070,0.9,-11.5,-16.4

Bond to hydrogen, length, relaxed length, force on H away from its neighbour:
C1–H14 1.113 1.062 -41.6
C3–H15 1.097 1.089 -4.5
C3–H16 1.091 1.091 1.4
C4–H17 1.163 1.088 -43.6
C7–H18 1.045 1.088 34.2
C7–H19 1.169 1.088 -51.7
C7–H20 1.150 1.084 -41.0
C10–H21 1.052 1.080 28.1
C11–H22 1.141 1.079 -43.0
C12–H23 1.055 1.076 19.3